Calculated enthalpies of isomers (isolated molecules, 298.15 K)

C12H14OS (±0.2 kcal/mol):

isomer: enthalpy above the lowest of these (kcal/mol)
- C=C[C@@H](OC/C=C/S)c1ccccc1: 0.0
- C=C[C@@H](OC/C=C\S)c1ccccc1: 0.0

C11H12FNO2 (±0.7 kcal/mol):

- Nc1ccc([C@@H]2COC(=O)[C@H]2CF)cc1: 0.0
- Nc1ccc(CC(=O)/C=C(\O)CF)cc1: 9.8
- Nc1ccc(COC(=O)/C=C/CF)cc1: 15.4
- Cc1ccc(/C=N/OC(=O)CCF)cc1: 38.6
- O=[N+]([O-])[C@@H]1CC[C@H](c2ccc(F)cc2)C1: 64.3

C17H18NP (±0.3 kcal/mol):

- C=Cc1ccc([P@@](C)C/C=C/c2ccccc2)cn1: 0.0
- C=Cc1ccc([P@@](C)C/C=C\c2ccccc2)cn1: 0.4

C13H22OS (±0.7 kcal/mol):

- CS[C@@H]1C[C@@H](C(C)=O)C[C@@H]2CC[C@@H](C)[C@H]21: 0.0
- C1CC[C@@H]2OCC[C@@H]3CCSC[C@]32CC1: 9.6

C11H12O2S (±0.2 kcal/mol):

- C=C[C@@H](C=O)OC/C=C/c1cccs1: 0.0
- C=C[C@@H](C=O)OC/C=C\c1cccs1: 2.4

C14H22N2OS2 (±0.3 kcal/mol):

- OCC[C@@H](Sc1cscn1)[C@@H]1CCCN[C@H]2CC[C@@H]12: 0.0
- OCC[C@@H](Sc1cscn1)[C@H]1CCCN[C@@H]2CC[C@@H]12: 1.2
- OCC[C@@H](Sc1cscn1)[C@@H]1CCCN[C@@H]2CC[C@H]12: 2.7
- OCC[C@@H](Sc1cscn1)[C@@H]1CCCN[C@H]2CC[C@H]12: 4.3

C11H22BNO4 (±0.3 kcal/mol):

- CCO[C@@H]1N[C@H](C(C)C)[C@@H](C=O)C[C@@H]1B(O)O: 0.0
- CCO[C@@H]1N[C@@H](C(C)C)[C@H](C=O)C[C@@H]1B(O)O: 2.8
- CCO[C@@H]1N[C@@H](C(C)C)[C@@H](C=O)C[C@H]1B(O)O: 3.6
- CCO[C@@H]1N[C@H](C(C)C)[C@H](C=O)C[C@@H]1B(O)O: 5.2

C13H26ClN3O4Si (±0.3 kcal/mol):

- CCO[C@@H](Cl)[Si@@](CC(N)=O)([C@@H](C)CN)[C@]1(C(N)=O)CCOC1: 0.0
- CCO[C@@H](Cl)[Si@@](CC(N)=O)([C@@H](C)CN)[C@@]1(C(N)=O)CCOC1: 0.5
- CCO[C@@H](Cl)[Si@@](CC(N)=O)([C@H](C)CN)[C@]1(C(N)=O)CCOC1: 0.7
- CCO[C@@H](Cl)[Si@@](CC(N)=O)([C@H](C)CN)[C@@]1(C(N)=O)CCOC1: 2.0